Proton affinities (computed, gas phase, 298.15 K, ±0.02 eV)

CC(=O)Oc1cc(-c2ccccc2)c(C#N)o1

ion formed                          atom  proton affinity (eV)
CC(=O)Oc1cc(-c2ccccc2)c(C#[NH+])o1  N     8.726
CC(=[OH+])Oc1cc(-c2ccccc2)c(C#N)o1  O     8.158

NCC1CCCCC1CN

ion formed         atom  proton affinity (eV)
NCC1CCCCC1C[NH3+]  N     10.331